**Electron affinities of radicals (calculated, isolated molecules, 298.15 K, ±0.02 eV)**

radical,anion,electron affinity (eV)
CSc1ccnc([NH])n1,CSc1ccnc([NH-])n1,2.573
COc1nccc([NH])n1,COc1nccc([NH-])n1,2.685
COc1nccc([S])n1,COc1nccc([S-])n1,3.119
CSc1nccc([O])n1,CSc1nccc([O-])n1,3.492